Geometry of N#CC/N=C\C=C\CN, C6H9N3, calculated (isolated molecules, Å, at the energy minimum)

Rotational constants (GHz): 2.490, 0.946, 0.739

18
N#CC/N=C\C=C\CN C6H9N3
C 0.4427 0.4800 2.7215
H -0.5029 -0.1745 0.3751
N -1.5383 -1.2131 -1.5674
H -0.9498 -1.9393 -1.1790
H 1.7847 1.9360 0.0465
N 0.8984 -2.0752 2.3320
H -2.2154 -1.6686 -2.1622
C 1.1334 1.2879 0.6296
C 0.1871 0.4836 -0.1331
H -0.6160 0.6665 2.5275
H -1.4181 0.4044 -2.8630
C 0.6975 -0.9523 2.5200
H -0.1233 -0.7438 -3.1156
N 1.3060 1.3270 1.8967
C 0.1640 0.5405 -1.4703
H 0.8546 1.2013 -1.9851
C -0.7398 -0.2733 -2.3390
H 0.6351 0.7128 3.7657